# Conformers (computed, isolated molecules, atoms numbered as in the SMILES, hydrogens last, ±0.004 eV)

## O=C(O)[C@@H](O)C[N+](=O)[O-]

conformer: shape | relative energy (eV)
- 1: O1-C2-O3-H10 178°; O1-C2-C4-O5 -170°; C2-C4-O5-H12 -171°; C2-C4-C6-N7 172°; C4-C6-N7-O8 11°; hydrogen bond O3-H···O5 1.91 Å; hydrogen bond O5-H···O8 2.13 Å | 0.000
- 2: O1-C2-O3-H10 178°; O1-C2-C4-O5 -163°; C2-C4-O5-H12 76°; C2-C4-C6-N7 -62°; C4-C6-N7-O8 -20°; hydrogen bond O3-H···O5 2.03 Å; hydrogen bond O5-H···O8 2.00 Å | 0.022
- 3: O1-C2-O3-H10 1°; O1-C2-C4-O5 -1°; C2-C4-O5-H12 2°; C2-C4-C6-N7 175°; C4-C6-N7-O8 -46°; hydrogen bond O5-H···O1 2.08 Å | 0.028
- 4: O1-C2-O3-H10 -1°; O1-C2-C4-O5 -1°; C2-C4-O5-H12 1°; C2-C4-C6-N7 73°; C4-C6-N7-O8 53°; hydrogen bond O5-H···O1 2.06 Å | 0.044
- 5: O1-C2-O3-H10 -179°; O1-C2-C4-O5 2°; C2-C4-O5-H12 -3°; C2-C4-C6-N7 91°; C4-C6-N7-O8 142°; hydrogen bond O3-H···O9 1.78 Å; hydrogen bond O5-H···O1 1.96 Å | 0.052

## CC(=O)/C=C/C(C)C

- 1: C1-C2-C4-C5 0°; C4-C5-C6-C7 -119° | 0.000
- 2: C1-C2-C4-C5 178°; C4-C5-C6-C7 116° | 0.025
- 3: C1-C2-C4-C5 -177°; C4-C5-C6-C7 124° | 0.031

## CC(=O)/C=C\C(C)C

- 1: C1-C2-C4-C5 165°; C4-C5-C6-C7 -144° | 0.000
- 2: C1-C2-C4-C5 -6°; C4-C5-C6-C7 105° | 0.082
- 3: C1-C2-C4-C5 -178°; C4-C5-C6-C7 -65° | 0.146

## C#CCCC[C@@H]([SiH3])Br

- 1: C2-C3-C4-C5 -54°; C3-C4-C5-C6 -52°; C4-C5-C6-Si7 -177° | 0.000
- 2: C2-C3-C4-C5 61°; C3-C4-C5-C6 -180°; C4-C5-C6-Si7 175° | 0.024
- 3: C2-C3-C4-C5 -63°; C3-C4-C5-C6 -180°; C4-C5-C6-Si7 176° | 0.041
- 4: C2-C3-C4-C5 -63°; C3-C4-C5-C6 180°; C4-C5-C6-Si7 -56° | 0.046
- 5: C2-C3-C4-C5 176°; C3-C4-C5-C6 179°; C4-C5-C6-Si7 175° | 0.052

## Cc1ccc(/C=C/C=C/C#N)cc1

- 1: C4-C5-C6-C7 0°; C6-C7-C8-C9 -179° | 0.000
- 2: C4-C5-C6-C7 169°; C6-C7-C8-C9 -27° | 0.147

## Cc1ccc(/C=C\C=C/C#N)cc1

- 1: C4-C5-C6-C7 90°; C6-C7-C8-C9 180° | 0.000
- 2: C4-C5-C6-C7 -39°; C6-C7-C8-C9 -50° | 0.129